Enthalpies of homolysis (computed, gas phase, 298.15 K, from a machine-learned potential, ±2 kJ/mol):

CC(=O)CC(O)C=CC=O:

{"bond": "C-C", "radicals_formed": "[CH2]C(C)=O + O=CC=C[CH]O", "enthalpy_of_homolysis_kj_per_mol": 234.7}
{"bond": "C-H", "radicals_formed": "CC(=O)C[C](O)C=CC=O + hydrogen atom ([H])", "enthalpy_of_homolysis_kj_per_mol": 290.5}
{"bond": "C-O", "radicals_formed": "CC(=O)C[CH]C=CC=O + hydroxyl radical ([OH])", "enthalpy_of_homolysis_kj_per_mol": 337.2}
{"bond": "C-C", "radicals_formed": "methyl radical ([CH3]) + O=[C]CC(O)C=CC=O", "enthalpy_of_homolysis_kj_per_mol": 361.5}
{"bond": "C-C", "radicals_formed": "acetyl radical (C[C]=O) + [CH2]C(O)C=CC=O", "enthalpy_of_homolysis_kj_per_mol": 363.9}
{"bond": "C-H", "radicals_formed": "CC(=O)CC(O)C=C[C]=O + hydrogen atom ([H])", "enthalpy_of_homolysis_kj_per_mol": 377.5}
{"bond": "C-H", "radicals_formed": "CC(=O)[CH]C(O)C=CC=O + hydrogen atom ([H])", "enthalpy_of_homolysis_kj_per_mol": 400.9}
{"bond": "C-H", "radicals_formed": "[CH2]C(=O)CC(O)C=CC=O + hydrogen atom ([H])", "enthalpy_of_homolysis_kj_per_mol": 406.5}
{"bond": "C-C", "radicals_formed": "[CH]=CC(O)CC(C)=O + formyl radical ([CH]=O)", "enthalpy_of_homolysis_kj_per_mol": 410.8}
{"bond": "C-C", "radicals_formed": "CC(=O)C[CH]O + [CH]=CC=O", "enthalpy_of_homolysis_kj_per_mol": 412.5}
{"bond": "O-H", "radicals_formed": "CC(=O)CC([O])C=CC=O + hydrogen atom ([H])", "enthalpy_of_homolysis_kj_per_mol": 455.5}
{"bond": "C-H", "radicals_formed": "CC(=O)CC(O)C=[C]C=O + hydrogen atom ([H])", "enthalpy_of_homolysis_kj_per_mol": 462.0}
{"bond": "C-H", "radicals_formed": "CC(=O)CC(O)[C]=CC=O + hydrogen atom ([H])", "enthalpy_of_homolysis_kj_per_mol": 463.8}

CC(=O)CC(O)C=CCO:

{"bond": "C-C", "radicals_formed": "[CH2]C(C)=O + O[CH]C=CCO", "enthalpy_of_homolysis_kj_per_mol": 269.2}
{"bond": "C-H", "radicals_formed": "CC(=O)CC(O)C=C[CH]O + hydrogen atom ([H])", "enthalpy_of_homolysis_kj_per_mol": 330.5}
{"bond": "C-O", "radicals_formed": "[CH2]C=CC(O)CC(C)=O + hydroxyl radical ([OH])", "enthalpy_of_homolysis_kj_per_mol": 331.6}
{"bond": "C-H", "radicals_formed": "CC(=O)C[C](O)C=CCO + hydrogen atom ([H])", "enthalpy_of_homolysis_kj_per_mol": 340.2}
{"bond": "C-O", "radicals_formed": "CC(=O)C[CH]C=CCO + hydroxyl radical ([OH])", "enthalpy_of_homolysis_kj_per_mol": 349.5}
{"bond": "C-C", "radicals_formed": "methyl radical ([CH3]) + O=[C]CC(O)C=CCO", "enthalpy_of_homolysis_kj_per_mol": 358.6}
{"bond": "C-C", "radicals_formed": "acetyl radical (C[C]=O) + [CH2]C(O)C=CCO", "enthalpy_of_homolysis_kj_per_mol": 361.7}
{"bond": "C-H", "radicals_formed": "CC(=O)[CH]C(O)C=CCO + hydrogen atom ([H])", "enthalpy_of_homolysis_kj_per_mol": 395.6}
{"bond": "C-H", "radicals_formed": "[CH2]C(=O)CC(O)C=CCO + hydrogen atom ([H])", "enthalpy_of_homolysis_kj_per_mol": 403.1}
{"bond": "C-C", "radicals_formed": "CC(=O)C[CH]O + [CH]=CCO", "enthalpy_of_homolysis_kj_per_mol": 405.9}
{"bond": "C-C", "radicals_formed": "[CH]=CC(O)CC(C)=O + [CH2]O", "enthalpy_of_homolysis_kj_per_mol": 410.0}
{"bond": "O-H", "radicals_formed": "CC(=O)CC(O)C=CC[O] + hydrogen atom ([H])", "enthalpy_of_homolysis_kj_per_mol": 442.7}
{"bond": "C-H", "radicals_formed": "CC(=O)CC(O)[C]=CCO + hydrogen atom ([H])", "enthalpy_of_homolysis_kj_per_mol": 449.0}
{"bond": "C-H", "radicals_formed": "CC(=O)CC(O)C=[C]CO + hydrogen atom ([H])", "enthalpy_of_homolysis_kj_per_mol": 449.0}
{"bond": "O-H", "radicals_formed": "CC(=O)CC([O])C=CCO + hydrogen atom ([H])", "enthalpy_of_homolysis_kj_per_mol": 449.6}